Weakest bonds, calculated (gas phase, 298.15 K, machine-learned potential, ±0.02 eV):

| molecule | weakest bond | bond dissociation enthalpy (eV) |
| --- | --- | --- |
| Cc1ccc(CO[N+](=O)[O-])cc1 | N-O | 1.809 |
| COOCC=CCC(N)=O | O-O | 1.746 |
| CC(C)(C)c1ccc(OO)cc1 | O-O | 0.928 |
| CC(CCc1ccccc1)O[N+](=O)[O-] | N-O | 1.866 |